Distorted molecules: computed forces (kcal/mol/Å, ±0.2) and positions (Å); atoms in the order of the SMILES, hydrogens last

**CC(C)(C)/C=C/[C@H]1C[C@@H]1[N+](=O)[O-]**

Energy above the relaxed shape: 22.0 kcal/mol

{"atoms": ["C", "C", "C", "C", "C", "C", "C", "C", "C", "N", "O", "O", "H", "H", "H", "H", "H", "H", "H", "H", "H", "H", "H", "H", "H", "H", "H"],
 "forces": [[2.6, 0.3, -5.0], [2.4, 14.8, 41.4], [-79.5, -96.9, -115.0], [3.3, 0.8, -4.0], [-8.2, 0.3, 19.4], [-0.4, 0.4, 1.5], [-0.3, 0.1, 0.0], [0.5, -0.1, 0.3], [0.4, 0.4, 0.2], [-1.3, -0.1, -0.1], [0.1, 0.2, 0.1], [0.8, -0.3, 0.0], [0.7, 0.2, -0.3], [1.3, -0.3, 0.2], [-0.3, 0.2, 0.0], [32.9, 40.8, 48.9], [39.0, -4.3, 12.2], [4.7, 40.2, -2.2], [0.0, -0.1, 0.1], [0.1, 1.3, -0.6], [-0.1, 0.1, -0.9], [1.2, 1.4, 2.4], [0.4, 0.6, 1.4], [0.1, -0.1, 0.0], [0.0, 0.0, -0.1], [-0.2, 0.0, 0.0], [-0.1, -0.1, 0.0]],
 "positions": [[-2.651, -0.434, -1.35], [-1.199, -0.882, -1.157], [-0.347, -0.605, -2.315], [-1.184, -2.353, -0.728], [-0.6, -0.062, -0.045], [0.467, 0.735, -0.122], [1.014, 1.512, 1.015], [0.794, 1.118, 2.438], [2.142, 0.907, 1.814], [3.228, 1.795, 2.226], [2.947, 2.943, 2.537], [4.355, 1.322, 2.223], [-3.14, -1.051, -2.104], [-3.214, -0.525, -0.42], [-2.695, 0.606, -1.673], [-0.914, -1.336, -3.241], [0.594, -1.052, -2.373], [-0.448, 0.309, -2.81], [-0.162, -2.707, -0.593], [-1.719, -2.49, 0.213], [-1.665, -2.973, -1.485], [-1.121, -0.14, 0.906], [0.994, 0.85, -1.062], [1.14, 2.576, 0.857], [0.732, 1.915, 3.163], [0.236, 0.222, 2.654], [2.508, -0.079, 1.586]]}

**C=C(C)c1cc(COC)[nH]n1**

Energy above the relaxed shape: 7.3 kcal/mol

{"atoms": ["C", "C", "C", "C", "C", "C", "C", "O", "C", "N", "N", "H", "H", "H", "H", "H", "H", "H", "H", "H", "H", "H", "H"],
 "forces": [[29.0, 3.6, -9.2], [-46.3, -11.4, -2.1], [-0.1, 23.2, -15.3], [-8.9, 5.7, 16.6], [-4.8, -3.8, 13.9], [55.4, -20.4, -14.4], [-37.1, 34.4, -5.8], [-1.8, -5.6, 4.8], [23.9, 2.5, -16.5], [-27.0, -26.4, 86.2], [21.9, 4.9, -31.1], [-7.8, 1.4, 1.3], [-7.6, 0.7, -0.6], [-3.3, -4.2, -3.0], [18.4, -8.8, 16.7], [5.9, -3.6, 0.7], [2.7, 3.6, -8.9], [3.0, -4.2, 3.5], [2.7, -6.5, -7.0], [-21.6, -2.6, 21.7], [1.1, -5.9, 3.3], [-2.3, 4.8, -10.9], [4.8, 18.7, -44.2]],
 "positions": [[1.467, -1.723, 2.428], [1.843, -1.269, 1.214], [3.207, -1.374, 0.677], [0.806, -0.743, 0.281], [-0.587, -0.52, 0.501], [-1.08, 0.038, -0.65], [-2.404, 0.387, -1.104], [-2.376, 1.615, -1.854], [-2.108, 2.725, -1.024], [0.012, 0.116, -1.52], [1.128, -0.328, -0.92], [0.464, -1.681, 2.797], [2.243, -2.128, 3.077], [3.256, -1.96, -0.232], [3.859, -1.779, 1.403], [3.523, -0.366, 0.394], [-1.146, -0.759, 1.403], [-2.853, -0.324, -1.795], [-3.067, 0.528, -0.231], [-2.844, 2.869, -0.279], [-1.123, 2.675, -0.558], [-2.097, 3.612, -1.633], [0.008, 0.48, -2.412]]}